# Computed conformers (gas phase, atoms numbered as in the SMILES, hydrogens last, machine-learned potential, ±0.004 eV)

## CCOc1ncsc1[C@](C)(CS(N)(=O)=O)[C@@H](F)C(C)(C)C

{"conformer": "1", "shape": "C1-C2-O3-C4 169°; C2-O3-C4-N5 25°; S7-C8-C9-C10 1°; C8-C9-C11-S12 43°; C9-C11-S12-N13 165°", "energy_above_the_lowest_ev": 0.000}
{"conformer": "2", "shape": "C1-C2-O3-C4 178°; C2-O3-C4-N5 6°; S7-C8-C9-C10 -7°; C8-C9-C11-S12 69°; C9-C11-S12-N13 83°", "energy_above_the_lowest_ev": 0.055}
{"conformer": "3", "shape": "C1-C2-O3-C4 172°; C2-O3-C4-N5 27°; S7-C8-C9-C10 21°; C8-C9-C11-S12 -60°; C9-C11-S12-N13 -176°", "energy_above_the_lowest_ev": 0.066}
{"conformer": "4", "shape": "C1-C2-O3-C4 -178°; C2-O3-C4-N5 0°; S7-C8-C9-C10 23°; C8-C9-C11-S12 -51°; C9-C11-S12-N13 -57°", "energy_above_the_lowest_ev": 0.122}
{"conformer": "5", "shape": "C1-C2-O3-C4 -69°; C2-O3-C4-N5 -31°; S7-C8-C9-C10 -176°; C8-C9-C11-S12 52°; C9-C11-S12-N13 175°", "energy_above_the_lowest_ev": 0.123}

## CCOc1ncsn1

{"conformer": "1", "shape": "C1-C2-O3-C4 -179°; C2-O3-C4-N5 180°", "energy_above_the_lowest_ev": 0.000}
{"conformer": "2", "shape": "C1-C2-O3-C4 80°; C2-O3-C4-N5 -179°", "energy_above_the_lowest_ev": 0.021}
{"conformer": "3", "shape": "C1-C2-O3-C4 -180°; C2-O3-C4-N5 -1°", "energy_above_the_lowest_ev": 0.070}
{"conformer": "4", "shape": "C1-C2-O3-C4 -80°; C2-O3-C4-N5 -3°", "energy_above_the_lowest_ev": 0.082}